**Geometry, computed (isolated molecules, Å, at the energy minimum)**

35
C11H13F3N4O4
O -0.614 1.875 0.789
H -5.347 0.874 0.237
H 5.463 -2.036 -2.764
O 0.291 -2.385 0.263
C 2.948 -0.151 -0.727
C -1.575 -0.322 0.032
O 0.668 0.458 -0.570
C 3.724 -2.143 -1.494
F 0.313 3.303 -0.647
C -0.715 -0.503 1.267
H -1.162 -0.160 2.189
H -0.367 -2.278 2.072
O -3.476 -1.257 1.858
C 4.741 -1.483 -2.179
N -2.892 0.180 0.202
C -3.767 -0.339 1.113
H 1.875 0.166 1.085
C 1.937 0.597 0.085
C -5.111 0.345 1.158
H 4.046 1.576 -1.389
H -5.106 1.062 1.978
H 2.201 1.653 0.153
H 3.633 -3.220 -1.533
N 0.145 -1.641 1.473
N 2.829 -1.483 -0.765
C -0.823 2.843 -0.123
H 1.201 -2.182 -0.017
C -0.385 0.565 0.292
F -1.428 3.853 0.481
C 3.964 0.497 -1.421
H -5.874 -0.399 1.362
H -1.402 -1.050 -0.750
H -3.212 0.902 -0.418
F -1.591 2.445 -1.143
N 4.869 -0.159 -2.148
SMILES: CC(=O)N[C@@H]1[C@@H](NO)[C@]1(OCc1cnccn1)OC(F)(F)F

19
C7H8NO2P
H 1.105 1.598 0.595
C -1.372 0.580 1.078
P -1.276 -0.749 2.349
H -1.932 -0.870 -1.138
H -1.074 -1.840 1.481
C 1.552 0.772 -1.336
O 1.133 -1.650 2.884
H -0.512 -1.235 -3.117
H -1.141 1.508 1.600
C -0.153 -0.618 -2.306
C 1.104 -0.027 -2.381
C -0.509 0.388 -0.134
C -0.952 -0.411 -1.189
N 0.504 -0.613 2.740
C 0.751 0.980 -0.218
H -2.429 0.620 0.804
O 0.947 0.514 2.925
H 2.527 1.237 -1.388
H 1.727 -0.185 -3.250
SMILES: O=[N+]([O-])[P@@H]Cc1ccccc1